A relaxed molecule: calculated positions (Å); atoms in no particular order

atom	x (Å)	y (Å)	z (Å)
C1	0.256	-1.308	1.476
H2	-0.376	3.403	-1.483
H3	1.584	0.206	-1.171
C4	0.544	3.352	-0.897
N5	-0.543	-3.469	0.792
H6	1.115	4.254	-1.097
H7	-1.613	-3.526	-0.962
H8	0.272	3.335	0.160
C9	-0.994	-1.515	-0.533
H10	0.546	-3.169	2.508
C11	-1.082	-2.877	-0.277
C12	0.994	1.061	-0.849
N13	1.326	2.197	-1.310
C14	-0.147	0.773	0.108
H15	-1.068	1.190	-0.305
C16	0.113	-2.680	1.645
H17	-1.456	-1.100	-1.420
C18	-0.310	-0.696	0.361
H19	0.800	-0.726	2.207
H20	0.039	1.295	1.050

Bonds of each atom but hydrogen, with their lengths:
C1: C16 1.390, C18 1.392, H19 1.081
C4: H2 1.092, H6 1.086, H8 1.092, N13 1.455
N5: C11 1.336, C16 1.334
C9: C11 1.389, H17 1.083, C18 1.392
C11: N5 1.336, H7 1.083, C9 1.389
C12: H3 1.088, N13 1.270, C14 1.517
N13: C4 1.455, C12 1.270
C14: C12 1.517, H15 1.092, C18 1.500, H20 1.093
C16: C1 1.390, N5 1.334, H10 1.082
C18: C1 1.392, C9 1.392, C14 1.500

Double bond: C12=N13
Aromatic bonds: C1:C16, C1:C18, N5:C11, N5:C16, C9:C11, C9:C18

SMILES: C/N=C\Cc1ccncc1

Atoms in the order of the SMILES: C4, N13, C12, C14, C18, C9, C11, N5, C16, C1